Geometry and vibrations, computed (gas phase, Å, at the energy minimum):

F[C@@]1(/N=N/c2c[nH]nn2)CCOCN1, C6H9FN6O:

Frequencies (harmonic, cm-1): 33, 68, 81, 127, 149, 218, 240, 306, 326, 372, 417, 432, 511, 540, 564, 592, 609, 693, 694, 732, 756, 795, 834, 864, 889, 956, 974, 990, 1020, 1034, 1056, 1074, 1118, 1120, 1123, 1149, 1208, 1235, 1269, 1273, 1313, 1343, 1349, 1367, 1376, 1395, 1426, 1471, 1494, 1496, 1507, 1519, 1562, 1580, 3012, 3040, 3061, 3119, 3124, 3151, 3306, 3531, 3662
Zero-point energy: 111.0 kcal/mol
Entropy at 298.15 K (vibrations below 60 cm^-1 counted as 60): 446.5 J/(mol K)
Rotational constants (GHz): 1.987, 0.323, 0.308

23
F[C@@]1(/N=N/c2c[nH]nn2)CCOCN1 C6H9FN6O
H 2.2988 2.3474 -1.7272
C -0.2623 -1.7753 -0.3954
H 0.0711 -2.2194 2.7465
N 0.9799 3.9683 -2.1868
N -0.8051 3.3116 -1.2353
N -0.1380 1.2225 -0.3014
H 0.0807 -3.5270 0.8231
C -0.7765 -1.6482 2.3595
N 0.8094 0.4166 -0.2491
H 1.5431 4.6063 -2.7210
H -1.3966 -3.5991 -0.1554
C 0.4585 -0.7871 0.5107
O -1.5551 -2.4778 1.5179
N -0.2601 -0.4688 1.7054
C 0.1591 2.3751 -1.0414
N -0.3070 4.2826 -1.9357
H 0.4087 -2.1102 -1.1858
H -0.9987 0.1832 1.4686
C 1.3229 2.7863 -1.6509
C -0.7644 -2.9451 0.4394
H -1.4193 -1.3422 3.1781
H -1.1111 -1.2555 -0.8407
F 1.6621 -1.3443 0.8770

C#CC[C@@H](N)CCO, C6H11NO:

Frequencies (harmonic, cm-1): 62, 91, 135, 197, 252, 277, 319, 338, 386, 442, 488, 557, 646, 655, 674, 803, 879, 899, 932, 967, 990, 1053, 1078, 1120, 1145, 1180, 1204, 1269, 1303, 1332, 1355, 1393, 1396, 1430, 1471, 1477, 1484, 1521, 1654, 2174, 2984, 3021, 3029, 3046, 3076, 3087, 3091, 3463, 3482, 3574, 3694
Zero-point energy: 103.8 kcal/mol
Entropy at 298.15 K (vibrations below 60 cm^-1 counted as 60): 390.5 J/(mol K)
Rotational constants (GHz): 3.899, 1.093, 0.898

19
C#CC[C@@H](N)CCO C6H11NO
H 1.3096 0.7109 2.0189
H -0.9905 0.1170 1.2368
H -1.3786 -0.4226 -1.6420
H -0.1531 -1.6528 -1.9122
C -0.3147 0.7088 0.6167
H -2.4627 -3.4192 1.1427
H -0.9230 1.4400 0.0745
H 0.1209 1.9825 2.2908
H 1.7670 1.9606 0.0357
C 0.3602 -0.2206 -0.3826
C -0.6670 -1.0810 -1.1369
N 1.2015 0.5626 -1.2923
O 1.4433 2.4048 0.8307
C -1.3889 -2.0026 -0.2639
H 1.0251 -0.8926 0.1657
C -1.9564 -2.7542 0.4885
C 0.6661 1.4442 1.5170
H 1.7190 -0.0447 -1.9147
H 0.6224 1.1588 -1.8732

COC(=O)CCCCC[N+](=O)[O-], C7H13NO4:

Frequencies (harmonic, cm-1): 22, 24, 35, 54, 78, 133, 157, 166, 191, 220, 272, 298, 364, 409, 485, 518, 590, 628, 660, 694, 762, 838, 871, 894, 929, 943, 997, 1033, 1071, 1089, 1113, 1138, 1186, 1187, 1216, 1221, 1250, 1269, 1305, 1328, 1352, 1373, 1388, 1409, 1416, 1428, 1468, 1481, 1484, 1487, 1488, 1497, 1505, 1508, 1613, 1792, 3025, 3044, 3052, 3054, 3066, 3070, 3091, 3096, 3101, 3108, 3148, 3169, 3182
Zero-point energy: 130.9 kcal/mol
Entropy at 298.15 K (vibrations below 60 cm^-1 counted as 60): 489.0 J/(mol K)
Rotational constants (GHz): 1.892, 0.332, 0.317

25
COC(=O)CCCCC[N+](=O)[O-] C7H13NO4
C 3.1295 2.4177 -1.7748
H -1.3496 -3.1713 2.4463
H 0.1639 -2.8628 1.5515
C -0.6626 -0.5121 0.3076
H 3.6204 1.4901 -1.4928
O 1.7136 2.2235 -1.8648
H -1.0319 -0.9880 -0.6056
C -1.2526 -1.2090 1.5246
H -2.0956 1.0832 0.2028
H -0.6977 1.4378 1.2087
C -0.9057 -2.6830 1.5822
O 1.7410 1.6417 0.3010
H -0.8645 -0.7494 2.4356
H 3.4432 2.7331 -2.7628
H -0.7544 2.7100 -0.9896
O -2.6764 -3.3092 0.2179
H 0.4229 -0.6301 0.3163
H -2.3373 -1.1003 1.5403
H 3.3586 3.1807 -1.0356
N -1.4704 -3.3939 0.3920
C -1.0125 0.9691 0.2752
H -0.5559 1.1975 -1.8377
O -0.6969 -4.0045 -0.3288
C 1.1312 1.8325 -0.7212
C -0.3602 1.6969 -0.8882